Computed bond lengths and angles (gas phase, atoms numbered as in the SMILES, hydrogens last)

COC=C=CCC1CC1

bond,length (Å)
C1-O2,1.415
O2-C3,1.364
C3=C4,1.313
C4=C5,1.310
C5-C6,1.505
C6-C7,1.508
C7-C8,1.502
C8-C9,1.506
C9-C7,1.500
C1-H10,1.085
C1-H11,1.091
C1-H12,1.092
C3-H13,1.080
C5-H14,1.087
C6-H15,1.094
C6-H16,1.090
C7-H17,1.082
C8-H18,1.081
C8-H19,1.079
C9-H20,1.080
C9-H21,1.079

angle,value (degrees)
C1-O2-C3,114.2
O2-C3-C4,126.2
C3-C4-C5,178.1
C4-C5-C6,124.3
C5-C6-C7,111.6
C6-C7-C8,119.2
C6-C7-C9,119.5
C8-C7-C9,60.2
C7-C8-C9,59.8
C8-C9-C7,60.0

COC=C=CCC1CCC1

bond,length (Å)
C1-O2,1.416
O2-C3,1.364
C3=C4,1.313
C4=C5,1.311
C5-C6,1.504
C6-C7,1.517
C7-C8,1.545
C8-C9,1.545
C9-C10,1.544
C10-C7,1.545
C1-H11,1.085
C1-H12,1.091
C1-H13,1.091
C3-H14,1.080
C5-H15,1.088
C6-H16,1.091
C6-H17,1.094
C7-H18,1.093
C8-H19,1.092
C8-H20,1.088
C9-H21,1.089
C9-H22,1.087
C10-H23,1.091
C10-H24,1.088

angle,value (degrees)
C1-O2-C3,114.2
O2-C3-C4,126.4
C3-C4-C5,177.1
C4-C5-C6,124.5
C5-C6-C7,111.6
C6-C7-C8,118.6
C6-C7-C10,118.9
C8-C7-C10,88.0
C7-C8-C9,88.2
C8-C9-C10,88.1
C9-C10-C7,88.2

COC=C=CCc1ccc(Cl)cc1

bond,length (Å)
C1-O2,1.417
O2-C3,1.362
C3=C4,1.313
C4=C5,1.309
C5-C6,1.511
C6-C7,1.508
C7:C8,1.394
C8:C9,1.390
C9:C10,1.388
C10-Cl11,1.732
C10:C12,1.388
C12:C13,1.390
C13:C7,1.394
C1-H14,1.085
C1-H15,1.092
C1-H16,1.091
C3-H17,1.080
C5-H18,1.086
C6-H19,1.092
C6-H20,1.089
C8-H21,1.082
C9-H22,1.080
C12-H23,1.080
C13-H24,1.083

angle,value (degrees)
C1-O2-C3,114.2
O2-C3-C4,126.1
C3-C4-C5,178.7
C4-C5-C6,124.0
C5-C6-C7,110.6
C6-C7-C8,121.0
C6-C7-C13,120.4
C8-C7-C13,118.5
C7-C8-C9,121.1
C8-C9-C10,119.1
C9-C10-Cl11,119.5
C9-C10-C12,121.0
Cl11-C10-C12,119.5
C10-C12-C13,119.1

COCC=C=CCC=O

bond,length (Å)
C1-O2,1.412
O2-C3,1.412
C3-C4,1.506
C4=C5,1.309
C5=C6,1.308
C6-C7,1.499
C7-C8,1.507
C8=O9,1.206
C1-H10,1.094
C1-H11,1.092
C1-H12,1.086
C3-H13,1.095
C3-H14,1.089
C4-H15,1.084
C6-H16,1.083
C7-H17,1.092
C7-H18,1.096
C8-H19,1.105

angle,value (degrees)
C1-O2-C3,112.3
O2-C3-C4,112.4
C3-C4-C5,123.3
C4-C5-C6,178.4
C5-C6-C7,123.2
C6-C7-C8,113.4
C7-C8-O9,124.5

COCC=C=CCCC#N

bond,length (Å)
C1-O2,1.412
O2-C3,1.412
C3-C4,1.498
C4=C5,1.308
C5=C6,1.308
C6-C7,1.508
C7-C8,1.528
C8-C9,1.464
C9#N10,1.156
C1-H11,1.093
C1-H12,1.095
C1-H13,1.086
C3-H14,1.094
C3-H15,1.097
C4-H16,1.084
C6-H17,1.083
C7-H18,1.091
C7-H19,1.092
C8-H20,1.090
C8-H21,1.089

angle,value (degrees)
C1-O2-C3,111.1
O2-C3-C4,107.2
C3-C4-C5,122.4
C4-C5-C6,175.3
C5-C6-C7,123.0
C6-C7-C8,113.3
C7-C8-C9,111.9
C8-C9-N10,178.9

COCC=C=CCCC(=O)O

bond,length (Å)
C1-O2,1.419
O2-C3,1.430
C3-C4,1.500
C4=C5,1.310
C5=C6,1.309
C6-C7,1.513
C7-C8,1.539
C8-C9,1.506
C9=O10,1.208
C9-O11,1.338
C1-H12,1.086
C1-H13,1.092
C1-H14,1.092
C3-H15,1.094
C3-H16,1.092
C4-H17,1.083
C6-H18,1.084
C7-H19,1.089
C7-H20,1.087
C8-H21,1.091
C8-H22,1.087
O11-H23,0.980

angle,value (degrees)
C1-O2-C3,110.5
O2-C3-C4,109.1
C3-C4-C5,121.1
C4-C5-C6,174.3
C5-C6-C7,122.1
C6-C7-C8,111.9
C7-C8-C9,109.6
C8-C9-O10,124.8
C8-C9-O11,111.8
O10-C9-O11,123.4